Vibrations of C#CCCC(=O)SCC#C, C8H8OS, calculated (isolated molecules, harmonic)

Frequencies (harmonic, cm-1): 18, 33, 54, 69, 121, 135, 189, 264, 294, 314, 332, 436, 481, 526, 538, 648, 653, 656, 664, 761, 771, 783, 897, 963, 976, 1015, 1032, 1086, 1178, 1188, 1268, 1294, 1322, 1396, 1463, 1467, 1488, 1740, 2179, 2183, 3052, 3065, 3081, 3096, 3116, 3134, 3464, 3464
Zero-point energy: 83.4 kcal/mol
Entropy at 298.15 K (vibrations below 60 cm^-1 counted as 60): 454.1 J/(mol K)
Rotational constants (GHz): 5.334, 0.392, 0.369